Calculated conformers (gas phase, atoms numbered as in the SMILES, hydrogens last, machine-learned potential, ±0.4 kJ/mol)

CC(C)(C)CO[SiH2]CC(=O)O

| conformer | shape | relative energy (kJ/mol) |
| --- | --- | --- |
| 1 | C1-C2-C5-O6 -180°; C2-C5-O6-Si7 168°; C5-O6-Si7-C8 73°; O6-Si7-C8-C9 -77°; Si7-C8-C9-O10 83° | 0.00 |
| 2 | C1-C2-C5-O6 -61°; C2-C5-O6-Si7 179°; C5-O6-Si7-C8 60°; O6-Si7-C8-C9 55°; Si7-C8-C9-O10 86° | 0.08 |
| 3 | C1-C2-C5-O6 -180°; C2-C5-O6-Si7 -163°; C5-O6-Si7-C8 69°; O6-Si7-C8-C9 -79°; Si7-C8-C9-O10 87° | 0.22 |
| 4 | C1-C2-C5-O6 180°; C2-C5-O6-Si7 -177°; C5-O6-Si7-C8 180°; O6-Si7-C8-C9 -180°; Si7-C8-C9-O10 90° | 3.67 |
| 5 | C1-C2-C5-O6 -61°; C2-C5-O6-Si7 175°; C5-O6-Si7-C8 66°; O6-Si7-C8-C9 171°; Si7-C8-C9-O10 83° | 4.46 |

CC(C)(C)[SiH2]OCCCl

| conformer | shape | relative energy (kJ/mol) |
| --- | --- | --- |
| 1 | C1-C2-Si5-O6 -180°; C2-Si5-O6-C7 -180°; Si5-O6-C7-C8 180°; O6-C7-C8-Cl9 180° | 0.00 |
| 2 | C1-C2-Si5-O6 -56°; C2-Si5-O6-C7 -151°; Si5-O6-C7-C8 141°; O6-C7-C8-Cl9 -67° | 0.48 |
| 3 | C1-C2-Si5-O6 -63°; C2-Si5-O6-C7 87°; Si5-O6-C7-C8 -151°; O6-C7-C8-Cl9 68° | 1.18 |
| 4 | C1-C2-Si5-O6 -180°; C2-Si5-O6-C7 179°; Si5-O6-C7-C8 -100°; O6-C7-C8-Cl9 -179° | 1.36 |
| 5 | C1-C2-Si5-O6 -180°; C2-Si5-O6-C7 90°; Si5-O6-C7-C8 103°; O6-C7-C8-Cl9 179° | 2.30 |

CC(C)CO[SiH2]B(O)O

| conformer | shape | relative energy (kJ/mol) |
| --- | --- | --- |
| 1 | C1-C2-C4-O5 63°; C2-C4-O5-Si6 -160°; C4-O5-Si6-B7 179°; O5-Si6-B7-O8 -179°; Si6-B7-O8-H21 0° | 0.00 |
| 2 | C1-C2-C4-O5 61°; C2-C4-O5-Si6 -157°; C4-O5-Si6-B7 68°; O5-Si6-B7-O8 18°; Si6-B7-O8-H21 0° | 5.49 |
| 3 | C1-C2-C4-O5 177°; C2-C4-O5-Si6 179°; C4-O5-Si6-B7 -178°; O5-Si6-B7-O8 -179°; Si6-B7-O8-H21 -180° | 14.38 |
| 4 | C1-C2-C4-O5 -63°; C2-C4-O5-Si6 -175°; C4-O5-Si6-B7 178°; O5-Si6-B7-O8 -179°; Si6-B7-O8-H21 180° | 15.09 |
| 5 | C1-C2-C4-O5 57°; C2-C4-O5-Si6 68°; C4-O5-Si6-B7 -83°; O5-Si6-B7-O8 108°; Si6-B7-O8-H21 -179° | 18.82 |

CC(C)CO[SiH2]Br

| conformer | shape | relative energy (kJ/mol) |
| --- | --- | --- |
| 1 | C1-C2-C4-O5 176°; C2-C4-O5-Si6 -177°; C4-O5-Si6-Br7 61° | 0.00 |
| 2 | C1-C2-C4-O5 -64°; C2-C4-O5-Si6 172°; C4-O5-Si6-Br7 -64° | 1.03 |
| 3 | C1-C2-C4-O5 60°; C2-C4-O5-Si6 -180°; C4-O5-Si6-Br7 -179° | 9.71 |
| 4 | C1-C2-C4-O5 62°; C2-C4-O5-Si6 180°; C4-O5-Si6-Br7 179° | 10.39 |
| 5 | C1-C2-C4-O5 -177°; C2-C4-O5-Si6 102°; C4-O5-Si6-Br7 -176° | 11.67 |

CC(C)CO[SiH2]C#N

| conformer | shape | relative energy (kJ/mol) |
| --- | --- | --- |
| 1 | C1-C2-C4-O5 -62°; C2-C4-O5-Si6 -179°; C4-O5-Si6-C7 -60° | 0.00 |
| 2 | C1-C2-C4-O5 -60°; C2-C4-O5-Si6 -111°; C4-O5-Si6-C7 56° | 0.83 |
| 3 | C1-C2-C4-O5 62°; C2-C4-O5-Si6 -177°; C4-O5-Si6-C7 -61° | 1.01 |
| 4 | C1-C2-C4-O5 177°; C2-C4-O5-Si6 -103°; C4-O5-Si6-C7 -64° | 2.46 |
| 5 | C1-C2-C4-O5 -176°; C2-C4-O5-Si6 -179°; C4-O5-Si6-C7 -179° | 6.26 |

CC(C)CO[SiH2]CF

| conformer | shape | relative energy (kJ/mol) |
| --- | --- | --- |
| 1 | C1-C2-C4-O5 61°; C2-C4-O5-Si6 -170°; C4-O5-Si6-C7 -69°; O5-Si6-C7-F8 65° | 0.00 |
| 2 | C1-C2-C4-O5 177°; C2-C4-O5-Si6 -176°; C4-O5-Si6-C7 -71°; O5-Si6-C7-F8 63° | 0.09 |
| 3 | C1-C2-C4-O5 -176°; C2-C4-O5-Si6 112°; C4-O5-Si6-C7 -66°; O5-Si6-C7-F8 63° | 0.12 |
| 4 | C1-C2-C4-O5 -176°; C2-C4-O5-Si6 -179°; C4-O5-Si6-C7 -179°; O5-Si6-C7-F8 180° | 1.87 |
| 5 | C1-C2-C4-O5 -62°; C2-C4-O5-Si6 180°; C4-O5-Si6-C7 180°; O5-Si6-C7-F8 -180° | 2.87 |